## Conformers (calculated, gas phase, atoms numbered as in the SMILES, hydrogens last, machine-learned potential, ±0.004 eV)

### O=C(O)CCC(=O)/C=C\Br

{"conformer": "1", "shape": "O1-C2-O3-H11 1°; O1-C2-C4-C5 -16°; C2-C4-C5-C6 -67°; C4-C5-C6-O7 -7°; C5-C6-C8-C9 7°", "relative_energy_ev": 0.000}
{"conformer": "2", "shape": "O1-C2-O3-H11 -1°; O1-C2-C4-C5 17°; C2-C4-C5-C6 69°; C4-C5-C6-O7 6°; C5-C6-C8-C9 -171°", "relative_energy_ev": 0.028}
{"conformer": "3", "shape": "O1-C2-O3-H11 0°; O1-C2-C4-C5 1°; C2-C4-C5-C6 179°; C4-C5-C6-O7 1°; C5-C6-C8-C9 -1°", "relative_energy_ev": 0.034}
{"conformer": "4", "shape": "O1-C2-O3-H11 0°; O1-C2-C4-C5 3°; C2-C4-C5-C6 -179°; C4-C5-C6-O7 2°; C5-C6-C8-C9 -179°", "relative_energy_ev": 0.055}
{"conformer": "5", "shape": "O1-C2-O3-H11 -2°; O1-C2-C4-C5 155°; C2-C4-C5-C6 -61°; C4-C5-C6-O7 -1°; C5-C6-C8-C9 2°", "relative_energy_ev": 0.064}

### CC(=O)Oc1cnc(C(C)C)nc1

{"conformer": "1", "shape": "C1-C2-O4-C5 -180°; C2-O4-C5-C6 123°; N7-C8-C9-C10 -121°", "relative_energy_ev": 0.000}
{"conformer": "2", "shape": "C1-C2-O4-C5 179°; C2-O4-C5-C6 -59°; N7-C8-C9-C10 -105°", "relative_energy_ev": 0.005}
{"conformer": "3", "shape": "C1-C2-O4-C5 0°; C2-O4-C5-C6 92°; N7-C8-C9-C10 62°", "relative_energy_ev": 0.204}

### O=C(O)[C@@H]1NCC[C@H](C(F)(F)F)[C@@]1(F)OC(F)(F)F

{"conformer": "1", "shape": "O1-C2-O3-H20 2°; O1-C2-C4-N5 28°; C7-C8-C9-F10 69°; C8-C13-O15-C16 59°; C13-O15-C16-F17 57°; C2 on C4 equatorial; C9 on C8 equatorial; F14 on C13 axial; O15 on C13 equatorial", "relative_energy_ev": 0.000}
{"conformer": "2", "shape": "O1-C2-O3-H20 2°; O1-C2-C4-N5 -2°; C7-C8-C9-F10 50°; C8-C13-O15-C16 79°; C13-O15-C16-F17 84°", "relative_energy_ev": 0.078}
{"conformer": "3", "shape": "O1-C2-O3-H20 4°; O1-C2-C4-N5 9°; C7-C8-C9-F10 173°; C8-C13-O15-C16 -109°; C13-O15-C16-F17 172°", "relative_energy_ev": 0.109}
{"conformer": "4", "shape": "O1-C2-O3-H20 3°; O1-C2-C4-N5 -12°; C7-C8-C9-F10 168°; C8-C13-O15-C16 -86°; C13-O15-C16-F17 -77°", "relative_energy_ev": 0.130}
{"conformer": "5", "shape": "O1-C2-O3-H20 3°; O1-C2-C4-N5 28°; C7-C8-C9-F10 -179°; C8-C13-O15-C16 -53°; C13-O15-C16-F17 -37°", "relative_energy_ev": 0.175}

### O=C(O)[C@@H]1NCC[C@H](C(F)(F)F)[C@]1(F)OC(F)(F)F

{"conformer": "1", "shape": "O1-C2-O3-H20 2°; O1-C2-C4-N5 -20°; C7-C8-C9-F10 -174°; C8-C13-O15-C16 179°; C13-O15-C16-F17 -59°; C2 on C4 equatorial; C9 on C8 equatorial; F14 on C13 equatorial; O15 on C13 axial", "relative_energy_ev": 0.000}
{"conformer": "2", "shape": "O1-C2-O3-H20 178°; O1-C2-C4-N5 167°; C7-C8-C9-F10 -63°; C8-C13-O15-C16 162°; C13-O15-C16-F17 41°; C2 on C4 axial; C9 on C8 axial; F14 on C13 axial; O15 on C13 equatorial; hydrogen bond O3-H···N5 1.93 Å", "relative_energy_ev": 0.032}
{"conformer": "3", "shape": "O1-C2-O3-H20 2°; O1-C2-C4-N5 3°; C7-C8-C9-F10 164°; C8-C13-O15-C16 155°; C13-O15-C16-F17 160°; C2 on C4 axial; C9 on C8 axial; F14 on C13 axial; O15 on C13 equatorial", "relative_energy_ev": 0.079}
{"conformer": "4", "shape": "O1-C2-O3-H20 -2°; O1-C2-C4-N5 -154°; C7-C8-C9-F10 62°; C8-C13-O15-C16 129°; C13-O15-C16-F17 -66°; C2 on C4 equatorial; C9 on C8 equatorial; F14 on C13 equatorial; O15 on C13 axial", "relative_energy_ev": 0.081}
{"conformer": "5", "shape": "O1-C2-O3-H20 2°; O1-C2-C4-N5 -28°; C7-C8-C9-F10 63°; C8-C13-O15-C16 -91°; C13-O15-C16-F17 -179°; C2 on C4 equatorial; C9 on C8 equatorial; F14 on C13 equatorial; O15 on C13 axial", "relative_energy_ev": 0.109}

### C=C(C)COC(=O)CNC(C)=O

{"conformer": "1", "shape": "C1-C2-C4-O5 122°; C2-C4-O5-C6 177°; C4-O5-C6-O7 -1°; O5-C6-C8-N9 -180°; C6-C8-N9-C10 -180°", "relative_energy_ev": 0.000}
{"conformer": "2", "shape": "C1-C2-C4-O5 0°; C2-C4-O5-C6 -180°; C4-O5-C6-O7 0°; O5-C6-C8-N9 -180°; C6-C8-N9-C10 -179°", "relative_energy_ev": 0.012}
{"conformer": "3", "shape": "C1-C2-C4-O5 122°; C2-C4-O5-C6 170°; C4-O5-C6-O7 0°; O5-C6-C8-N9 170°; C6-C8-N9-C10 -86°", "relative_energy_ev": 0.040}
{"conformer": "4", "shape": "C1-C2-C4-O5 124°; C2-C4-O5-C6 179°; C4-O5-C6-O7 0°; O5-C6-C8-N9 -171°; C6-C8-N9-C10 83°", "relative_energy_ev": 0.047}
{"conformer": "5", "shape": "C1-C2-C4-O5 -119°; C2-C4-O5-C6 85°; C4-O5-C6-O7 4°; O5-C6-C8-N9 171°; C6-C8-N9-C10 -90°", "relative_energy_ev": 0.052}

### FC(F)(F)c1ccc(/C=C/[C@@H]2C[C@@H]2Cl)cc1

{"conformer": "1", "shape": "F1-C2-C5-C6 166°; C7-C8-C9-C10 16°; C9-C10-C11-C12 -144°", "relative_energy_ev": 0.000}
{"conformer": "2", "shape": "F1-C2-C5-C6 67°; C7-C8-C9-C10 156°; C9-C10-C11-C12 -29°", "relative_energy_ev": 0.060}